Enthalpies of isomers (computed, isolated molecules, 298.15 K):

C7H9F2N (±0.2 kcal/mol):

| isomer | ΔH relative to the lowest isomer listed (kcal/mol) |
| --- | --- |
| N#C[C@H]1CCC[C@H]1C(F)F | 0.1 |
| N#C[C@H]1CCC[C@@H]1C(F)F | 0.0 |

C9H11NO (±0.5 kcal/mol):

| isomer | ΔH relative to the lowest isomer listed (kcal/mol) |
| --- | --- |
| N[C@H]1COCc2ccccc21 | 26.4 |
| Cc1ccc(C)c(C(N)=O)c1 | 0.0 |
| c1cnc2c(c1)CCCCO2 | 24.1 |

C5H3F5O (±0.5 kcal/mol):

| isomer | ΔH relative to the lowest isomer listed (kcal/mol) |
| --- | --- |
| O=C=C(CC(F)(F)F)C(F)F | 0.0 |
| FC(F)C#CCOC(F)(F)F | 31.2 |
| FC(F)C=C=COC(F)(F)F | 27.6 |

C6H11NO2 (±0.19 kcal/mol):

| isomer | ΔH relative to the lowest isomer listed (kcal/mol) |
| --- | --- |
| CCC(=O)/C=C\[C@H](N)O | 0.0 |
| CCC(=O)/C=C/[C@H](N)O | 1.0 |